## Geometry and vibrations (computed, isolated molecules, Å, at the energy minimum)

### CC(C)[C@@H]1C[C@H](Cl)N[C@@H]1NC(=O)c1ccccc1, C14H19ClN2O

37
C14H19ClN2O
C 1.735 1.429 1.754
C 0.214 1.459 1.851
C -0.214 2.147 3.144
C -0.394 2.167 0.646
C -1.935 2.249 0.648
C -2.341 2.057 -0.813
Cl -3.243 0.394 -0.983
N -1.140 2.105 -1.534
C -0.063 1.555 -0.728
N -0.041 0.104 -0.748
C 1.049 -0.604 -1.147
O 2.132 -0.083 -1.367
C 0.850 -2.082 -1.278
C -0.399 -2.670 -1.477
C -0.508 -4.051 -1.604
C 0.628 -4.849 -1.527
C 1.877 -4.265 -1.335
C 1.988 -2.886 -1.219
H 2.128 2.448 1.743
H 2.164 0.920 2.617
H 2.084 0.926 0.854
H -0.159 0.431 1.864
H 0.131 3.183 3.153
H -1.296 2.152 3.271
H 0.221 1.645 4.007
H 0.003 3.185 0.618
H -2.288 3.213 1.010
H -2.382 1.477 1.270
H -3.099 2.726 -1.197
H -1.180 1.802 -2.495
H 0.904 1.873 -1.105
H -0.905 -0.381 -0.576
H -1.292 -2.064 -1.565
H -1.477 -4.499 -1.768
H 0.541 -5.922 -1.623
H 2.761 -4.883 -1.280
H 2.947 -2.408 -1.083

Harmonic vibrations (cm^-1): 30, 31, 43, 57, 79, 105, 133, 151, 186, 215, 232, 249, 267, 284, 310, 333, 347, 394, 405, 411, 452, 460, 513, 528, 542, 559, 625, 667, 681, 702, 709, 725, 804, 814, 831, 865, 887, 919, 930, 938, 949, 977, 984, 997, 1002, 1012, 1017, 1042, 1051, 1078, 1102, 1114, 1127, 1155, 1172, 1175, 1188, 1204, 1206, 1231, 1270, 1285, 1291, 1301, 1319, 1329, 1333, 1353, 1357, 1387, 1392, 1408, 1410, 1429, 1461, 1481, 1494, 1497, 1503, 1515, 1524, 1526, 1561, 1629, 1652, 1726, 3021, 3026, 3029, 3042, 3080, 3097, 3102, 3114, 3127, 3130, 3139, 3163, 3171, 3185, 3196, 3206, 3213, 3586, 3616
Zero-point energy: 825 kJ/mol
Entropy at 298.15 K (vibrations below 60 cm^-1 counted as 60): 559.0 J/(mol K)
Rotational constants (GHz): 0.538, 0.250, 0.202

### CC(C)[C@@H]1C[C@H](Cl)N[C@H]1NC(=O)c1ccccc1, C14H19ClN2O

37
C14H19ClN2O
C 0.812 3.663 1.301
C 0.161 2.702 0.312
C -1.074 2.069 0.946
C 1.165 1.645 -0.149
C 2.357 2.209 -0.952
C 2.250 1.543 -2.316
Cl 1.245 2.628 -3.438
N 1.611 0.314 -2.045
C 0.545 0.581 -1.079
N 0.165 -0.629 -0.404
C -1.056 -1.212 -0.565
O -1.938 -0.723 -1.252
C -1.260 -2.499 0.172
C -2.249 -3.359 -0.301
C -2.487 -4.568 0.337
C -1.748 -4.920 1.463
C -0.773 -4.057 1.951
C -0.527 -2.850 1.306
H 0.105 4.433 1.610
H 1.686 4.161 0.882
H 1.129 3.124 2.197
H -0.150 3.265 -0.574
H -1.752 2.843 1.304
H -1.625 1.440 0.248
H -0.789 1.454 1.804
H 1.540 1.128 0.740
H 2.335 3.291 -1.042
H 3.307 1.923 -0.502
H 3.180 1.425 -2.857
H 1.292 -0.177 -2.868
H -0.356 0.961 -1.562
H 0.902 -1.162 0.023
H -2.820 -3.058 -1.167
H -3.250 -5.235 -0.039
H -1.937 -5.859 1.963
H -0.210 -4.318 2.836
H 0.211 -2.174 1.715

Harmonic vibrations (cm^-1): 20, 28, 40, 51, 71, 82, 110, 154, 192, 221, 234, 245, 273, 294, 318, 356, 358, 382, 410, 416, 441, 472, 476, 510, 551, 576, 625, 645, 691, 702, 721, 760, 809, 811, 848, 863, 890, 912, 936, 947, 964, 975, 990, 995, 1013, 1018, 1027, 1047, 1049, 1092, 1102, 1122, 1134, 1159, 1172, 1175, 1188, 1199, 1203, 1236, 1265, 1281, 1287, 1301, 1329, 1332, 1335, 1352, 1358, 1382, 1397, 1403, 1410, 1428, 1460, 1481, 1490, 1494, 1502, 1513, 1523, 1525, 1555, 1629, 1652, 1733, 3012, 3024, 3026, 3032, 3074, 3081, 3096, 3102, 3115, 3119, 3141, 3153, 3178, 3187, 3197, 3207, 3214, 3553, 3635
Zero-point energy: 825 kJ/mol
Entropy at 298.15 K (vibrations below 60 cm^-1 counted as 60): 562.7 J/(mol K)
Rotational constants (GHz): 0.712, 0.185, 0.168

### CC(C)c1coc(C#N)n1, C7H8N2O

18
C7H8N2O
C 1.250 1.667 -0.226
C 1.188 0.146 -0.117
C 1.392 -0.509 -1.482
C -0.114 -0.282 0.474
C -0.373 -0.974 1.609
O -1.725 -1.129 1.733
C -2.213 -0.507 0.641
C -3.628 -0.492 0.472
N -4.777 -0.478 0.340
N -1.326 0.012 -0.142
H 1.131 2.138 0.749
H 0.456 2.029 -0.878
H 2.207 1.977 -0.644
H 1.975 -0.194 0.560
H 0.601 -0.203 -2.165
H 2.349 -0.206 -1.907
H 1.376 -1.595 -1.406
H 0.232 -1.400 2.386

Harmonic vibrations (cm^-1): 53, 101, 120, 183, 217, 228, 268, 319, 401, 471, 474, 542, 569, 684, 694, 738, 795, 901, 937, 978, 979, 1001, 1079, 1138, 1143, 1189, 1222, 1315, 1326, 1344, 1384, 1404, 1423, 1495, 1500, 1510, 1518, 1571, 1630, 2300, 3040, 3042, 3044, 3120, 3122, 3123, 3127, 3300
Zero-point energy: 371 kJ/mol
Entropy at 298.15 K (vibrations below 60 cm^-1 counted as 60): 401.7 J/(mol K)
Rotational constants (GHz): 3.056, 0.769, 0.707

### CSc1cc(OC(C)=O)n[nH]1, C6H8N2O2S

19
C6H8N2O2S
C 3.092 2.258 -0.423
S 1.926 2.630 0.910
C 0.990 1.159 0.915
C -0.076 0.741 0.138
C -0.377 -0.532 0.657
O -1.339 -1.450 0.331
C -2.143 -1.264 -0.749
C -3.086 -2.421 -0.872
O -2.086 -0.319 -1.484
N 0.408 -0.884 1.664
N 1.235 0.162 1.797
H 3.742 3.125 -0.510
H 3.688 1.382 -0.181
H 2.560 2.108 -1.358
H -0.550 1.270 -0.663
H -3.592 -2.591 0.075
H -3.803 -2.215 -1.658
H -2.520 -3.319 -1.111
H 1.932 0.160 2.519

Harmonic vibrations (cm^-1): 3, 44, 62, 81, 112, 134, 161, 255, 276, 335, 401, 416, 487, 536, 593, 621, 688, 702, 721, 766, 831, 944, 978, 993, 1002, 1015, 1044, 1071, 1126, 1223, 1263, 1276, 1355, 1393, 1412, 1467, 1476, 1480, 1487, 1488, 1490, 1564, 1820, 3055, 3068, 3145, 3152, 3157, 3185, 3322, 3674
Zero-point energy: 373 kJ/mol
Entropy at 298.15 K (vibrations below 60 cm^-1 counted as 60): 455.5 J/(mol K)
Rotational constants (GHz): 2.489, 0.462, 0.412

### CC(=O)O[C@@H]1CCC(=O)[C@@H](C(C)C)C1, C11H18O3

32
C11H18O3
C -0.871 -3.728 1.105
C -1.235 -2.292 1.343
O -1.408 -1.785 2.421
O -1.344 -1.627 0.176
C -1.683 -0.224 0.271
C -2.266 0.166 -1.072
C -1.227 0.068 -2.190
C 0.037 0.824 -1.842
O 0.535 1.622 -2.605
C 0.636 0.488 -0.485
C 1.912 1.281 -0.183
C 1.639 2.747 0.135
C 2.708 0.628 0.942
C -0.448 0.599 0.598
H -0.832 -4.252 2.053
H -1.604 -4.189 0.447
H 0.097 -3.780 0.610
H -2.420 -0.113 1.064
H -2.625 1.194 -0.991
H -3.127 -0.462 -1.300
H -1.610 0.454 -3.132
H -0.955 -0.981 -2.330
H 0.905 -0.575 -0.555
H 2.513 1.248 -1.094
H 2.579 3.294 0.204
H 1.035 3.216 -0.640
H 1.129 2.856 1.094
H 2.946 -0.411 0.711
H 3.646 1.160 1.102
H 2.157 0.647 1.883
H -0.768 1.638 0.698
H -0.052 0.290 1.564

Harmonic vibrations (cm^-1): 41, 46, 48, 80, 92, 134, 142, 198, 212, 227, 245, 260, 285, 328, 366, 375, 422, 443, 476, 526, 579, 605, 638, 643, 727, 752, 827, 866, 886, 914, 930, 932, 971, 982, 984, 1029, 1034, 1053, 1072, 1084, 1086, 1145, 1158, 1177, 1185, 1220, 1242, 1264, 1282, 1303, 1329, 1348, 1357, 1377, 1381, 1392, 1399, 1401, 1409, 1417, 1424, 1476, 1480, 1487, 1488, 1495, 1500, 1508, 1516, 1519, 1768, 1799, 2998, 3028, 3035, 3044, 3048, 3050, 3052, 3065, 3096, 3099, 3101, 3105, 3109, 3114, 3124, 3128, 3139, 3182
Zero-point energy: 731 kJ/mol
Entropy at 298.15 K (vibrations below 60 cm^-1 counted as 60): 511.2 J/(mol K)
Rotational constants (GHz): 0.963, 0.490, 0.387

### CC(=O)O[C@@H]1CCC(=O)[C@H](C(C)C)C1, C11H18O3

32
C11H18O3
C 0.645 -4.060 -1.844
C 0.579 -3.054 -0.734
O 1.387 -2.937 0.151
O -0.517 -2.280 -0.854
C -0.680 -1.258 0.148
C -2.152 -0.905 0.174
C -2.407 0.206 1.193
C -1.506 1.400 0.955
O -1.945 2.527 0.889
C -0.024 1.077 0.829
C 0.838 2.318 0.576
C 0.689 2.865 -0.840
C 2.303 2.039 0.891
C 0.168 -0.048 -0.200
H 0.721 -3.542 -2.798
H 1.507 -4.700 -1.699
H -0.268 -4.652 -1.862
H -0.363 -1.669 1.108
H -2.448 -0.572 -0.823
H -2.744 -1.786 0.415
H -3.440 0.544 1.173
H -2.191 -0.170 2.198
H 0.257 0.664 1.807
H 0.477 3.084 1.265
H 1.211 3.817 -0.927
H -0.356 3.031 -1.095
H 1.126 2.186 -1.573
H 2.718 1.287 0.219
H 2.896 2.945 0.774
H 2.431 1.683 1.914
H 1.216 -0.339 -0.239
H -0.126 0.297 -1.194

Harmonic vibrations (cm^-1): 41, 46, 62, 79, 91, 110, 143, 181, 213, 239, 256, 266, 282, 303, 350, 382, 410, 442, 468, 513, 546, 590, 613, 658, 710, 760, 834, 862, 904, 921, 931, 945, 977, 991, 1006, 1023, 1036, 1066, 1072, 1089, 1098, 1148, 1156, 1184, 1196, 1221, 1256, 1276, 1285, 1291, 1325, 1337, 1348, 1358, 1385, 1392, 1401, 1405, 1409, 1420, 1425, 1477, 1480, 1488, 1494, 1496, 1505, 1514, 1516, 1520, 1771, 1797, 2983, 3029, 3030, 3035, 3044, 3046, 3052, 3065, 3066, 3101, 3103, 3107, 3110, 3114, 3123, 3127, 3141, 3182
Zero-point energy: 731 kJ/mol
Entropy at 298.15 K (vibrations below 60 cm^-1 counted as 60): 514.7 J/(mol K)
Rotational constants (GHz): 1.026, 0.426, 0.339